Vibrations, calculated (gas phase, harmonic)

CC[C@@]1(Br)C[C@@](CCO)(SC)C[C@H](C=O)CN1, C12H22BrNO2S:

Frequencies (harmonic, cm-1): 37, 51, 60, 83, 87, 102, 117, 120, 143, 168, 182, 204, 218, 226, 246, 260, 271, 277, 295, 317, 325, 345, 359, 384, 392, 423, 462, 466, 501, 542, 580, 611, 676, 710, 745, 777, 812, 842, 858, 894, 922, 932, 964, 974, 979, 990, 1004, 1048, 1064, 1079, 1096, 1111, 1117, 1123, 1127, 1154, 1174, 1204, 1218, 1247, 1258, 1298, 1302, 1309, 1334, 1348, 1358, 1361, 1375, 1381, 1393, 1399, 1406, 1420, 1424, 1436, 1440, 1464, 1475, 1479, 1484, 1489, 1496, 1508, 1510, 1518, 1521, 1552, 1779, 2903, 2986, 3016, 3018, 3033, 3039, 3040, 3041, 3043, 3064, 3072, 3089, 3102, 3104, 3117, 3120, 3128, 3131, 3135, 3139, 3567, 3791
Zero-point energy: 210.0 kcal/mol
Entropy at 298.15 K (vibrations below 60 cm^-1 counted as 60): 603.9 J/(mol K)
Rotational constants (GHz): 0.402, 0.289, 0.220

CC[C@@]1(Br)CC[C@@H](OC(F)(F)F)S[C@@H]1Sc1ccc(O)cc1NO, C14H17BrF3NO3S2:

Frequencies (harmonic, cm-1): 13, 23, 29, 43, 44, 55, 76, 100, 115, 120, 135, 153, 175, 192, 205, 212, 221, 243, 251, 267, 274, 297, 323, 337, 349, 351, 364, 392, 403, 409, 417, 427, 465, 470, 500, 524, 539, 570, 625, 632, 634, 662, 669, 680, 698, 721, 748, 761, 764, 794, 823, 847, 853, 865, 880, 914, 944, 963, 991, 1008, 1030, 1046, 1066, 1078, 1089, 1095, 1121, 1145, 1147, 1187, 1191, 1198, 1201, 1214, 1215, 1252, 1268, 1273, 1292, 1304, 1321, 1323, 1324, 1358, 1359, 1371, 1390, 1400, 1418, 1423, 1457, 1483, 1488, 1495, 1502, 1512, 1518, 1530, 1642, 1655, 3045, 3046, 3051, 3054, 3074, 3076, 3094, 3102, 3113, 3121, 3131, 3196, 3200, 3220, 3466, 3824, 3839
Zero-point energy: 192.4 kcal/mol
Entropy at 298.15 K (vibrations below 60 cm^-1 counted as 60): 694.6 J/(mol K)
Rotational constants (GHz): 0.169, 0.156, 0.090